Relaxed molecules, calculated positions (Å). Atoms in no particular order

15
C5H5FN2O2
H 2.439 -1.327 -1.751
H -0.285 -0.813 2.458
C -0.968 1.422 0.315
F -2.306 2.856 1.743
H -0.979 1.935 -0.628
O 0.939 -1.724 0.357
C 1.446 -1.229 -2.180
N -1.366 0.922 2.505
H 0.973 -2.206 -2.221
C -1.576 1.778 1.523
C 0.482 -0.716 -0.127
N -0.605 -0.020 1.932
H 1.492 -0.781 -3.166
O 0.653 -0.330 -1.391
C -0.341 0.232 0.632

SMILES: COC(=O)c1cc(F)n[nH]1

---

21
C7H12O2
H -1.584 -1.419 2.327
H 0.591 1.328 -2.513
O -0.177 -0.396 -1.680
C -0.796 -0.873 1.818
H 0.441 1.459 4.017
C 0.274 -0.215 -3.999
H -1.214 0.869 3.868
H -0.761 0.054 -4.199
H -1.696 -1.308 -0.028
H 0.375 -1.295 -4.086
H 1.720 -0.016 -2.399
H 0.906 0.253 -4.752
O 0.947 0.656 -0.045
H 0.480 -0.961 3.496
C -0.286 1.043 3.322
C 0.690 0.250 -2.627
H 1.144 -0.046 2.140
H -0.480 1.779 2.545
C -0.885 -0.810 0.484
C 0.069 -0.099 -0.391
C 0.239 -0.253 2.702

SMILES: CC/C=C\C(=O)OCC